Calculated enthalpies of isomers (isolated molecules, 298.15 K)

**C6H10S (±0.3 kcal/mol)**

isomer: enthalpy above the lowest of these (kcal/mol)
C1CC[C@@H]2S[C@@H]2C1: 0.0
CSC1=CCCC1: 1.9
C=C[C@H]1CCCS1: 3.4
C/C=C/[C@H]1C[C@@H]1S: 24.2
CCCC#CCS: 30.3

**C11H21NO3S (±0.7 kcal/mol)**

C[C@H]1CC[C@H]2COCC[C@@H]2N[C@@H]1S(C)(=O)=O: 0.0
NS(=O)(=O)[C@H]1CC[C@@H]1COC1CCCCC1: 3.9
C[C@]12SCOCC[C@@]1(CCO)CCN2CO: 13.8

**C13H26ClNO (±0.3 kcal/mol)**

CCO[C@H]1N[C@H](CCCl)CC[C@H]1C(C)(C)C: 0.0
CCO[C@H]1N[C@@H](CCCl)CC[C@@H]1C(C)(C)C: 2.4
CCO[C@H]1N[C@H](CCCl)CC[C@@H]1C(C)(C)C: 3.7
CCO[C@H]1N[C@@H](CCCl)CC[C@H]1C(C)(C)C: 6.1

**C2H6Cl2Si (±0.2 kcal/mol)**

ClCC[SiH2]Cl: 0.0
ClC[SiH2]CCl: 32.3

**C7H11NO2 (±0.5 kcal/mol)**

CC(C)[C@H](C#N)CC(=O)O: 0.0
N[C@H]1C[C@H](C=O)CCC1=O: 16.7
CC(C)c1coc(CO)n1: 21.4
N=C(CCC(=O)O)C1CC1: 23.1
CC(C)c1cc(CO)on1: 46.6
CC(=O)OC=C=CCCN: 50.5

**C12H13NO4 (±0.3 kcal/mol)**

C=C(CO/C=C/[N+](=O)[O-])c1ccc(OC)cc1: 0.0
C=C(CO/C=C\[N+](=O)[O-])c1ccc(OC)cc1: 3.6

**C5H7FO3 (±0.19 kcal/mol)**

O=C(O)CO/C=C/CF: 0.0
O=C(O)CO/C=C\CF: 1.4

**C13H17O2P (±0.3 kcal/mol)**

Cc1ccc(CC(=O)/C=C(\O)P(C)C)cc1: 0.0
Cc1ccc(CC(=O)/C=C(/O)P(C)C)cc1: 10.2